## Calculated conformers (isolated molecules, atoms numbered as in the SMILES, hydrogens last, machine-learned potential, ±0.004 eV)

### C=C(C)c1c(F)ncc(OC)c1Br

conformer: shape, relative energy (eV)
1: C1-C2-C4-C5 -98°; C8-C9-O10-C11 1°, 0.000
2: C1-C2-C4-C5 105°; C8-C9-O10-C11 -95°, 0.080
3: C1-C2-C4-C5 104°; C8-C9-O10-C11 93°, 0.081

### O=C(O)[C@@]1(O)C[C@@H]2C[C@@]3(N/C=N/O)NCCC[C@@H]3N[C@@H]2CN1

1: O1-C2-O3-H23 -176°; O1-C2-C4-O5 164°; C2-C4-O5-H24 -89°; C8-C9-N10-C11 62°; C9-N10-C11-N12 12°; hydrogen bond O3-H···O5 1.95 Å, 0.000
2: O1-C2-O3-H23 1°; O1-C2-C4-O5 8°; C2-C4-O5-H24 -35°; C8-C9-N10-C11 71°; C9-N10-C11-N12 -11°, 0.205
3: O1-C2-O3-H23 -2°; O1-C2-C4-O5 105°; C2-C4-O5-H24 67°; C8-C9-N10-C11 61°; C9-N10-C11-N12 -21°; C2 on C4 axial; O5 on C4 equatorial; C8 on C7 equatorial; N19 on C20 axial; C6 on C7 axial; N10 on C9 axial; N14 on C9 equatorial; C17 on C18 equatorial; C21 on C20 equatorial; C8 on C9 equatorial; N10 on C9 axial; N19 on C18 equatorial, 0.215
4: O1-C2-O3-H23 -173°; O1-C2-C4-O5 164°; C2-C4-O5-H24 -113°; C8-C9-N10-C11 62°; C9-N10-C11-N12 -138°; hydrogen bond O3-H···O5 1.89 Å, 0.242
5: O1-C2-O3-H23 -3°; O1-C2-C4-O5 108°; C2-C4-O5-H24 -128°; C8-C9-N10-C11 61°; C9-N10-C11-N12 -136°; hydrogen bond N22-H···O1 2.22 Å, 0.282

### O=C(O)[C@@]1(O)C[C@@H]2C[C@@]3(N/C=N/O)NCCC[C@H]3N[C@@H]2CN1

1: O1-C2-O3-H23 -1°; O1-C2-C4-O5 127°; C2-C4-O5-H24 -90°; C8-C9-N10-C11 66°; C9-N10-C11-N12 12°; hydrogen bond N14-H···N12 2.20 Å; hydrogen bond N22-H···O1 2.13 Å, 0.000
2: O1-C2-O3-H23 -173°; O1-C2-C4-O5 159°; C2-C4-O5-H24 -94°; C8-C9-N10-C11 -53°; C9-N10-C11-N12 -16°; hydrogen bond O3-H···O5 1.94 Å; hydrogen bond N22-H···O1 2.25 Å, 0.038
3: O1-C2-O3-H23 -173°; O1-C2-C4-O5 168°; C2-C4-O5-H24 -163°; C8-C9-N10-C11 69°; C9-N10-C11-N12 138°; hydrogen bond O3-H···O5 1.84 Å; hydrogen bond O5-H···N19 1.88 Å, 0.039
4: O1-C2-O3-H23 -3°; O1-C2-C4-O5 111°; C2-C4-O5-H24 -123°; C8-C9-N10-C11 -63°; C9-N10-C11-N12 -12°; hydrogen bond N19-H···N12 2.21 Å; hydrogen bond N22-H···O1 2.20 Å, 0.069

### O=C(O)[C@@]1(O)C[C@@H]2C[C@]3(N/C=N/O)NCCC[C@@H]3N[C@@H]2CN1

1: O1-C2-O3-H23 -174°; O1-C2-C4-O5 160°; C2-C4-O5-H24 -91°; C8-C9-N10-C11 60°; C9-N10-C11-N12 14°; hydrogen bond O3-H···O5 1.95 Å; hydrogen bond N22-H···O1 2.26 Å, 0.000
2: O1-C2-O3-H23 173°; O1-C2-C4-O5 -25°; C2-C4-O5-H24 19°; C8-C9-N10-C11 -72°; C9-N10-C11-N12 -140°; hydrogen bond O3-H···N22 2.05 Å; hydrogen bond O5-H···O1 2.08 Å, 0.019
3: O1-C2-O3-H23 173°; O1-C2-C4-O5 -26°; C2-C4-O5-H24 20°; C8-C9-N10-C11 -75°; C9-N10-C11-N12 13°; hydrogen bond O3-H···N22 2.05 Å; hydrogen bond O5-H···O1 2.10 Å, 0.075
4: O1-C2-O3-H23 1°; O1-C2-C4-O5 28°; C2-C4-O5-H24 -27°; C8-C9-N10-C11 -62°; C9-N10-C11-N12 -11°; hydrogen bond O5-H···O1 2.11 Å, 0.174
5: O1-C2-O3-H23 -1°; O1-C2-C4-O5 -143°; C2-C4-O5-H24 -53°; C8-C9-N10-C11 -66°; C9-N10-C11-N12 -14°; hydrogen bond N14-H···N12 2.18 Å, 0.283

### NC(=O)[C@@H]1O[C@@H]1C(F)(F)F

1: H11-N1-C2-O3 -169°; N1-C2-C4-O5 -16°; O5-C6-C7-F8 78°, 0.000
2: H11-N1-C2-O3 9°; N1-C2-C4-O5 145°; O5-C6-C7-F8 -36°, 0.192

### NC(=O)[C@@H]1O[C@H]1C(F)(F)F

1: H11-N1-C2-O3 168°; N1-C2-C4-O5 8°; O5-C6-C7-F8 44°, 0.000
2: H11-N1-C2-O3 -5°; N1-C2-C4-O5 -139°; O5-C6-C7-F8 163°, 0.120